# Acidities, calculated (isolated molecules, 298.15 K, ±1.9 kJ/mol)

## C#Cc1ncccn1

ion formed: atom | deprotonation enthalpy (kJ/mol)
[C-]#Cc1ncccn1: C | 1536.9

## O=[N+]([O-])C=CCOO

O=[N+]([O-])C=CCO[O-]: O | 1480.6